Enthalpies of isomers (calculated, isolated molecules, 298.15 K, ±0.7 kcal/mol)

C10H11NO:

| isomer | relative enthalpy (kcal/mol) |
| --- | --- |
| C=C(/C=C/c1ccncc1)OC | 0.0 |
| C=C(C#CC)CO/C=C\CC#N | 43.5 |
| COc1ccc(CC#CN)cc1 | 20.1 |
| C=COCC(=C)c1ccncc1 | 6.8 |
| OCCC#CCc1ccncc1 | 12.8 |

C15H18F2O:

| isomer | relative enthalpy (kcal/mol) |
| --- | --- |
| CC(=O)[C@H](c1ccccc1C(F)F)C1CCCC1 | 0.0 |
| C=C[C@@H](C[C@@H](C=C)C(F)F)c1ccc(OC)cc1 | 38.0 |